A distorted molecule, computed forces (meV/Å, ±9) and positions (Å). Atoms in the order of the SMILES, hydrogens last

# C=C(C)[C@H]1COC(=O)[C@@H]1CC

Energy above the relaxed shape: 4337 meV

atom Fx Fy Fz x y z
C1 8789 -530 -2688 1.339 -0.816 -2.041
C2 -9184 5000 5946 0.446 -0.210 -1.467
C3 -493 651 710 -1.054 -0.332 -1.868
C4 -4620 -328 -1788 0.599 0.652 -0.176
C5 3967 -1042 2205 0.338 2.146 -0.454
O6 -120 1498 2023 0.011 2.724 0.814
C7 -2275 -5267 -214 -0.373 1.853 1.747
O8 1474 2208 -1923 -0.815 1.870 2.889
C9 8917 1931 1170 -0.472 0.373 0.985
C10 -8861 1693 2439 0.062 -0.793 1.845
C11 -1108 3094 -4194 -0.168 -2.154 1.352
H12 283 -831 128 1.253 -1.101 -3.077
H13 -1494 -2107 -1621 2.353 -0.355 -1.577
H14 1854 -1097 -180 -1.776 0.575 -1.922
H15 593 71 348 -1.639 -1.020 -1.243
H16 -628 -284 -1742 -0.967 -0.859 -2.772
H17 2573 -338 1163 1.532 0.549 0.222
H18 -1249 -109 -214 1.317 2.617 -0.735
H19 -2124 532 -2269 -0.454 2.344 -1.050
H20 -5789 -762 -2018 -1.383 0.144 0.777
H21 1587 -624 -1714 -0.647 -0.610 2.821
H22 6420 1122 2047 0.917 -0.556 2.190
H23 822 -163 -247 -1.244 -2.280 1.114
H24 -720 -919 -588 0.507 -2.143 0.487
H25 1386 -3399 3225 0.150 -2.879 1.930